Bond lengths and angles of CC(=O)Nc1cccc(OC(=O)N2CCCC[C@H]2NN)c1, calculated (gas phase, atoms numbered as in the SMILES, hydrogens last)

bond: length (Å)
- C1-C2: 1.510
- C2=O3: 1.215
- C2-N4: 1.370
- N4-C5: 1.405
- C5:C6: 1.396
- C6:C7: 1.387
- C7:C8: 1.389
- C8:C9: 1.385
- C9-O10: 1.389
- O10-C11: 1.369
- C11=O12: 1.209
- C11-N13: 1.356
- N13-C14: 1.458
- C14-C15: 1.522
- C15-C16: 1.524
- C16-C17: 1.527
- C17-C18: 1.525
- C18-N19: 1.449
- N19-N20: 1.423
- C9:C21: 1.386
- C21:C5: 1.394
- C18-N13: 1.470

angle: value (degrees)
- C1-C2-O3: 121.9
- C1-C2-N4: 114.2
- O3-C2-N4: 123.9
- C2-N4-C5: 128.7
- N4-C5-C6: 117.2
- N4-C5-C21: 123.0
- C6-C5-C21: 119.8
- C5-C6-C7: 120.2
- C6-C7-C8: 120.8
- C7-C8-C9: 117.9
- C8-C9-O10: 121.4
- C8-C9-C21: 122.8
- O10-C9-C21: 115.8
- C9-O10-C11: 117.4